Isomers, computed (gas phase, 298.15 K)

**C10H11NO2 (±0.2 kcal/mol)**

isomer,ΔH relative to the lowest isomer listed (kcal/mol)
O=[N+]([O-])[C@@H]1C[C@H]1Cc1ccccc1,0.0
O=[N+]([O-])[C@@H]1C[C@@H]1Cc1ccccc1,1.3

**C19H30N2O2 (±0.3 kcal/mol)**

isomer,ΔH relative to the lowest isomer listed (kcal/mol)
c1nc(OC[C@@H]2CC[C@@H]3CCCCCC[C@]34CCCC[C@@H]24)no1,0.0
c1nc(OC[C@@H]2CC[C@@H]3CCCCCC[C@@]34CCCC[C@@H]24)no1,1.3
c1nc(OC[C@@H]2CC[C@@H]3CCCCCC[C@]34CCCC[C@H]24)no1,2.5
c1nc(OC[C@@H]2CC[C@@H]3CCCCCC[C@@]34CCCC[C@H]24)no1,3.3

**C9H7NO6 (±0.7 kcal/mol)**

isomer,ΔH relative to the lowest isomer listed (kcal/mol)
O=C(O)C(C(=O)O)c1ccc([N+](=O)[O-])cc1,0.0
O=C(O)CC(=O)Oc1ccc([N+](=O)[O-])cc1,8.5